Reaction energies (calculated, gas phase, 298.15 K, ±0.7 kcal/mol)

{"reaction": "C=CCS(=O)(=O)NCC(C)=O + C ⇌ C=CCS(=O)(=O)NC + CC(C)=O", "type": "exchange of groups with methane", "heat_of_reaction_kcal_per_mol": 4.7, "delta_g_kcal_per_mol": 1.4}
{"reaction": "C=CCS(=O)(=O)NCC(C)=O + [H][H] ⇌ CCCS(=O)(=O)NCC(C)=O", "type": "hydrogenation of the C=C bond", "heat_of_reaction_kcal_per_mol": -30.2, "delta_g_kcal_per_mol": -22.0}
{"reaction": "C=CCS(=O)(=O)NCC(C)=O + Br ⇌ CC(=O)CNS(=O)(=O)CC(C)Br", "type": "addition of hydrogen bromide to the C=C bond", "heat_of_reaction_kcal_per_mol": -17.3, "delta_g_kcal_per_mol": -6.8}
{"reaction": "C=CCS(=O)(=O)NCC(C)=O + ClCl ⇌ C=CCS(=O)(=O)NC(Cl)C(C)=O + Cl", "type": "chlorination of a saturated carbon", "heat_of_reaction_kcal_per_mol": -28.5, "delta_g_kcal_per_mol": -28.8}
{"reaction": "C=CCS(=O)(=O)NCC(C)C + Br ⇌ CC(C)CNS(=O)(=O)CCCBr", "type": "addition of hydrogen bromide to the C=C bond", "heat_of_reaction_kcal_per_mol": -17.1, "delta_g_kcal_per_mol": -5.5}
{"reaction": "C=CCS(=O)(=O)NCC(C)C + C ⇌ C=CCS(=O)(=O)NC + CC(C)C", "type": "exchange of groups with methane", "heat_of_reaction_kcal_per_mol": 4.9, "delta_g_kcal_per_mol": 3.1}
{"reaction": "C=CCS(=O)(=O)NCC(C)C + [H][H] ⇌ CCCS(=O)(=O)NCC(C)C", "type": "hydrogenation of the C=C bond", "heat_of_reaction_kcal_per_mol": -30.3, "delta_g_kcal_per_mol": -21.7}
{"reaction": "C=CCS(=O)(=O)NCC(C)C + Cl ⇌ CC(C)CNS(=O)(=O)CCCCl", "type": "addition of hydrogen chloride to the C=C bond", "heat_of_reaction_kcal_per_mol": -14.2, "delta_g_kcal_per_mol": -3.1}
{"reaction": "C=CCS(=O)(=O)NCCO + ClCl ⇌ C=CCS(=O)(=O)NC(Cl)CO + Cl", "type": "chlorination of a saturated carbon", "heat_of_reaction_kcal_per_mol": -30.7, "delta_g_kcal_per_mol": -30.7}
{"reaction": "C=CCS(=O)(=O)NCCO + C=CC=C ⇌ O=S(=O)(CC1CC=CCC1)NCCO", "type": "Diels-Alder reaction with 1,3-butadiene", "heat_of_reaction_kcal_per_mol": -38.8, "delta_g_kcal_per_mol": -24.9}
{"reaction": "C=CCS(=O)(=O)NCCO ⇌ C=CCS(=O)(=O)NCC=O + [H][H]", "type": "loss of hydrogen from the alcohol", "heat_of_reaction_kcal_per_mol": 18.8, "delta_g_kcal_per_mol": 9.3}
{"reaction": "C=CCS(=O)(=O)NCCO + C ⇌ C=CCS(=O)(=O)NC + CCO", "type": "exchange of groups with methane", "heat_of_reaction_kcal_per_mol": 5.8, "delta_g_kcal_per_mol": 2.3}
{"reaction": "C=CCS(=O)(=O)NCCc1ccccc1 + ClCl ⇌ C=CCS(=O)(=O)NCCc1ccccc1Cl + Cl", "type": "chlorination of the aromatic ring", "heat_of_reaction_kcal_per_mol": -30.1, "delta_g_kcal_per_mol": -29.2}
{"reaction": "C=CCS(=O)(=O)NCCc1ccccc1 + ClCl ⇌ C=CC(Cl)S(=O)(=O)NCCc1ccccc1 + Cl", "type": "chlorination of a saturated carbon", "heat_of_reaction_kcal_per_mol": -24.9, "delta_g_kcal_per_mol": -23.8}
{"reaction": "C=CCS(=O)(=O)NCCc1ccccc1 + O ⇌ O=S(=O)(CCCO)NCCc1ccccc1", "type": "addition of water to the C=C bond", "heat_of_reaction_kcal_per_mol": -7.7, "delta_g_kcal_per_mol": 3.6}
{"reaction": "C=CCS(=O)(=O)NCCc1ccccc1 + O[N+](=O)[O-] ⇌ C=CCS(=O)(=O)NCCc1ccc([N+](=O)[O-])cc1 + O", "type": "nitration of the aromatic ring with nitric acid", "heat_of_reaction_kcal_per_mol": -30.5, "delta_g_kcal_per_mol": -28.7}
{"reaction": "C=CCS(=O)(=O)NCF + ClCl ⇌ C=CCS(=O)(=O)NC(F)Cl + Cl", "type": "chlorination of a saturated carbon", "heat_of_reaction_kcal_per_mol": -27.6, "delta_g_kcal_per_mol": -27.0}
{"reaction": "C=CCS(=O)(=O)NCF + ClCl ⇌ C=CC(Cl)S(=O)(=O)NCF + Cl", "type": "chlorination of a saturated carbon", "heat_of_reaction_kcal_per_mol": -24.0, "delta_g_kcal_per_mol": -23.6}
{"reaction": "C=CCS(=O)(=O)NCF + C=CC=C ⇌ O=S(=O)(CC1CC=CCC1)NCF", "type": "Diels-Alder reaction with 1,3-butadiene", "heat_of_reaction_kcal_per_mol": -39.0, "delta_g_kcal_per_mol": -23.9}
{"reaction": "C=CCS(=O)(=O)NCF + C ⇌ C=CC + CS(=O)(=O)NCF", "type": "exchange of groups with methane", "heat_of_reaction_kcal_per_mol": 3.6, "delta_g_kcal_per_mol": 1.3}
{"reaction": "C=CCS(=O)(=O)NCN + ClCl ⇌ C=CCS(=O)(=O)NC(N)Cl + Cl", "type": "chlorination of a saturated carbon", "heat_of_reaction_kcal_per_mol": -31.8, "delta_g_kcal_per_mol": -30.8}
{"reaction": "C=CCS(=O)(=O)NCN + BrBr ⇌ NCNS(=O)(=O)CC(Br)CBr", "type": "addition of bromine to the C=C bond", "heat_of_reaction_kcal_per_mol": -26.5, "delta_g_kcal_per_mol": -14.4}
{"reaction": "C=CCS(=O)(=O)NCN + Cl ⇌ NCNS(=O)(=O)CCCCl", "type": "addition of hydrogen chloride to the C=C bond", "heat_of_reaction_kcal_per_mol": -13.6, "delta_g_kcal_per_mol": -2.4}
{"reaction": "C=CCS(=O)(=O)NCN + C ⇌ C=C + CCS(=O)(=O)NCN", "type": "exchange of groups with methane", "heat_of_reaction_kcal_per_mol": 4.4, "delta_g_kcal_per_mol": 3.6}
{"reaction": "C=CCS(=O)(=O)NCNC(C)=O + C ⇌ C=CCS(=O)(=O)NCNC=O + CC", "type": "exchange of groups with methane", "heat_of_reaction_kcal_per_mol": 11.7, "delta_g_kcal_per_mol": 11.2}
{"reaction": "C=CCS(=O)(=O)NCNC(C)=O + C=CC=C ⇌ CC(=O)NCNS(=O)(=O)CC1CC=CCC1", "type": "Diels-Alder reaction with 1,3-butadiene", "heat_of_reaction_kcal_per_mol": -39.2, "delta_g_kcal_per_mol": -23.9}
{"reaction": "C=CCS(=O)(=O)NCNC(C)=O + Br ⇌ CC(=O)NCNS(=O)(=O)CCCBr", "type": "addition of hydrogen bromide to the C=C bond", "heat_of_reaction_kcal_per_mol": -14.6, "delta_g_kcal_per_mol": -3.6}
{"reaction": "C=CCS(=O)(=O)NCNC(C)=O + [H][H] ⇌ CCCS(=O)(=O)NCNC(C)=O", "type": "hydrogenation of the C=C bond", "heat_of_reaction_kcal_per_mol": -30.5, "delta_g_kcal_per_mol": -21.9}
{"reaction": "C=CCS(=O)(=O)NCOC + Cl ⇌ COCNS(=O)(=O)CCCCl", "type": "addition of hydrogen chloride to the C=C bond", "heat_of_reaction_kcal_per_mol": -13.7, "delta_g_kcal_per_mol": -3.3}
{"reaction": "C=CCS(=O)(=O)NCOC + C=CC=C ⇌ COCNS(=O)(=O)CC1CC=CCC1", "type": "Diels-Alder reaction with 1,3-butadiene", "heat_of_reaction_kcal_per_mol": -38.4, "delta_g_kcal_per_mol": -23.6}
{"reaction": "C=CCS(=O)(=O)NCOC + ClCl ⇌ C=CCS(=O)(=O)NC(Cl)OC + Cl", "type": "chlorination of a saturated carbon", "heat_of_reaction_kcal_per_mol": -31.6, "delta_g_kcal_per_mol": -30.8}
{"reaction": "C=CCS(=O)(=O)NCOC + C ⇌ C=CC + COCNS(C)(=O)=O", "type": "exchange of groups with methane", "heat_of_reaction_kcal_per_mol": 3.7, "delta_g_kcal_per_mol": 1.3}
{"reaction": "C=CCS(=O)(=O)NCS + C ⇌ C=CC + CS(=O)(=O)NCS", "type": "exchange of groups with methane", "heat_of_reaction_kcal_per_mol": 3.0, "delta_g_kcal_per_mol": 1.0}
{"reaction": "C=CCS(=O)(=O)NCS + Cl ⇌ O=S(=O)(CCCCl)NCS", "type": "addition of hydrogen chloride to the C=C bond", "heat_of_reaction_kcal_per_mol": -13.0, "delta_g_kcal_per_mol": -2.4}
{"reaction": "C=CCS(=O)(=O)NCS + ClCl ⇌ C=CC(Cl)S(=O)(=O)NCS + Cl", "type": "chlorination of a saturated carbon", "heat_of_reaction_kcal_per_mol": -23.6, "delta_g_kcal_per_mol": -22.9}
{"reaction": "C=CCS(=O)(=O)NCS + [H][H] ⇌ CCCS(=O)(=O)NCS", "type": "hydrogenation of the C=C bond", "heat_of_reaction_kcal_per_mol": -30.3, "delta_g_kcal_per_mol": -21.7}
{"reaction": "C=CCS(=O)(=O)NC[N+](=O)[O-] + Br ⇌ O=[N+]([O-])CNS(=O)(=O)CCCBr", "type": "addition of hydrogen bromide to the C=C bond", "heat_of_reaction_kcal_per_mol": -16.7, "delta_g_kcal_per_mol": -5.7}
{"reaction": "C=CCS(=O)(=O)NC[N+](=O)[O-] + [H][H] ⇌ CCCS(=O)(=O)NC[N+](=O)[O-]", "type": "hydrogenation of the C=C bond", "heat_of_reaction_kcal_per_mol": -31.6, "delta_g_kcal_per_mol": -22.8}
{"reaction": "C=CCS(=O)(=O)NC[N+](=O)[O-] + C=CC=C ⇌ O=[N+]([O-])CNS(=O)(=O)CC1CC=CCC1", "type": "Diels-Alder reaction with 1,3-butadiene", "heat_of_reaction_kcal_per_mol": -39.8, "delta_g_kcal_per_mol": -24.8}
{"reaction": "C=CCS(=O)(=O)NC[N+](=O)[O-] + ClCl ⇌ C=CCS(=O)(=O)NC(Cl)[N+](=O)[O-] + Cl", "type": "chlorination of a saturated carbon", "heat_of_reaction_kcal_per_mol": -23.7, "delta_g_kcal_per_mol": -23.0}
{"reaction": "C=CCS(=O)(=O)NCc1ccccc1 + Br ⇌ CC(Br)CS(=O)(=O)NCc1ccccc1", "type": "addition of hydrogen bromide to the C=C bond", "heat_of_reaction_kcal_per_mol": -18.3, "delta_g_kcal_per_mol": -6.8}
{"reaction": "C=CCS(=O)(=O)NCc1ccccc1 + O[N+](=O)[O-] ⇌ C=CCS(=O)(=O)NCc1cccc([N+](=O)[O-])c1 + O", "type": "nitration of the aromatic ring with nitric acid", "heat_of_reaction_kcal_per_mol": -29.4, "delta_g_kcal_per_mol": -27.8}
{"reaction": "C=CCS(=O)(=O)NCc1ccccc1 + O[N+](=O)[O-] ⇌ C=CCS(=O)(=O)NCc1ccccc1[N+](=O)[O-] + O", "type": "nitration of the aromatic ring with nitric acid", "heat_of_reaction_kcal_per_mol": -28.3, "delta_g_kcal_per_mol": -26.4}
{"reaction": "C=CCS(=O)(=O)NCc1ccccc1 + C ⇌ C=CC + CS(=O)(=O)NCc1ccccc1", "type": "exchange of groups with methane", "heat_of_reaction_kcal_per_mol": 3.1, "delta_g_kcal_per_mol": 0.8}
{"reaction": "CC(=O)CNS(=O)(=O)CBr + C ⇌ CC(C)=O + CNS(=O)(=O)CBr", "type": "exchange of groups with methane", "heat_of_reaction_kcal_per_mol": 4.2, "delta_g_kcal_per_mol": 1.7}
{"reaction": "CC(=O)CNS(=O)(=O)CBr + C ⇌ CC=O + CCNS(=O)(=O)CBr", "type": "exchange of groups with methane", "heat_of_reaction_kcal_per_mol": 9.2, "delta_g_kcal_per_mol": 7.3}
{"reaction": "CC(=O)CNS(=O)(=O)CBr + O ⇌ CC(O)(O)CNS(=O)(=O)CBr", "type": "hydration of the carbonyl group", "heat_of_reaction_kcal_per_mol": -7.5, "delta_g_kcal_per_mol": 5.2}
{"reaction": "CC(=O)CNS(=O)(=O)CBr + ClCl ⇌ CC(=O)C(Cl)NS(=O)(=O)CBr + Cl", "type": "chlorination of a saturated carbon", "heat_of_reaction_kcal_per_mol": -27.5, "delta_g_kcal_per_mol": -26.6}